**Conformers, calculated (gas phase, atoms numbered as in the SMILES, hydrogens last, machine-learned potential, ±0.004 eV)**

NC(=O)[C@@H]1C[C@@H]2C[C@@H]2C1

conformer  shape                                energy above the lowest (eV)
1          H10-N1-C2-O3 -3°; N1-C2-C4-C5 -119°  0.000
2          H10-N1-C2-O3 -177°; N1-C2-C4-C5 61°  0.081

NC(=O)[C@H]1C[C@@H]2C[C@@H]2C1

conformer  shape                                energy above the lowest (eV)
1          H10-N1-C2-O3 0°; N1-C2-C4-C5 120°    0.000
2          H10-N1-C2-O3 -4°; N1-C2-C4-C5 -63°   0.077
3          H10-N1-C2-O3 2°; N1-C2-C4-C5 -58°    0.170
4          H10-N1-C2-O3 -175°; N1-C2-C4-C5 78°  0.171

NC(=O)[C@@H]1C[C@@H]2C[C@@H]3CCNCC[C@@H]3[C@@]2(S(N)(=O)=O)CS1

conformer  shape                                                                                                                                                                energy above the lowest (eV)
1          H22-N1-C2-O3 5°; N1-C2-C4-C5 75°; C14-C15-S16-N17 83°; C15-S16-N17-H41 -117°; C2 on C4 equatorial; C7 on C6 equatorial; C14 on C15 equatorial; S16 on C15 axial      0.000
2          H22-N1-C2-O3 8°; N1-C2-C4-C5 179°; C14-C15-S16-N17 -156°; C15-S16-N17-H41 147°; C2 on C4 equatorial; C7 on C6 equatorial; C14 on C15 equatorial; S16 on C15 axial    0.009
3          H22-N1-C2-O3 5°; N1-C2-C4-C5 77°; C14-C15-S16-N17 85°; C15-S16-N17-H41 -122°; C2 on C4 equatorial; C7 on C6 equatorial; C14 on C15 equatorial; S16 on C15 axial      0.013
4          H22-N1-C2-O3 -172°; N1-C2-C4-C5 93°; C14-C15-S16-N17 -157°; C15-S16-N17-H41 147°; C2 on C4 equatorial; C7 on C6 equatorial; C14 on C15 equatorial; S16 on C15 axial  0.043
5          H22-N1-C2-O3 -7°; N1-C2-C4-C5 92°; C14-C15-S16-N17 -157°; C15-S16-N17-H41 -89°; C2 on C4 equatorial; C7 on C6 equatorial; C14 on C15 equatorial; S16 on C15 axial    0.048

NC(=O)[C@@H]1C[C@@H]2C[C@H]3CCNCC[C@@H]3[C@@]2(S(N)(=O)=O)CS1

conformer  shape                                                                                                                                                                energy above the lowest (eV)
1          H22-N1-C2-O3 169°; N1-C2-C4-C5 178°; C14-C15-S16-N17 -154°; C15-S16-N17-H41 -86°; C2 on C4 equatorial; C7 on C6 equatorial; C14 on C15 equatorial; S16 on C15 axial  0.000
2          H22-N1-C2-O3 4°; N1-C2-C4-C5 74°; C14-C15-S16-N17 86°; C15-S16-N17-H41 -123°; C2 on C4 equatorial; C7 on C6 equatorial; C14 on C15 equatorial; S16 on C15 axial      0.001
3          H22-N1-C2-O3 177°; N1-C2-C4-C5 78°; C14-C15-S16-N17 -35°; C15-S16-N17-H41 112°; C2 on C4 equatorial; C7 on C6 equatorial; C14 on C15 equatorial; S16 on C15 axial    0.045
4          H22-N1-C2-O3 171°; N1-C2-C4-C5 173°; C14-C15-S16-N17 92°; C15-S16-N17-H41 -126°; C2 on C4 equatorial; C7 on C6 equatorial; C14 on C15 equatorial; S16 on C15 axial   0.050
5          H22-N1-C2-O3 4°; N1-C2-C4-C5 73°; C14-C15-S16-N17 90°; C15-S16-N17-H41 105°; C2 on C4 equatorial; C7 on C6 equatorial; C14 on C15 equatorial; S16 on C15 axial       0.056

NC(=O)[C@@H]1C[C@@H]2C[C@H]3CCNCC[C@H]3[C@@]2(S(N)(=O)=O)CS1

conformer  shape                                                                                                                                                                energy above the lowest (eV)
1          H22-N1-C2-O3 169°; N1-C2-C4-C5 179°; C14-C15-S16-N17 -152°; C15-S16-N17-H41 149°; C2 on C4 equatorial; C7 on C6 equatorial; C14 on C15 equatorial; S16 on C15 axial  0.000
2          H22-N1-C2-O3 6°; N1-C2-C4-C5 75°; C14-C15-S16-N17 90°; C15-S16-N17-H41 101°; C2 on C4 equatorial; C7 on C6 equatorial; C14 on C15 equatorial; S16 on C15 axial       0.010
3          H22-N1-C2-O3 6°; N1-C2-C4-C5 76°; C14-C15-S16-N17 89°; C15-S16-N17-H41 101°; C2 on C4 equatorial; C7 on C6 equatorial; C14 on C15 equatorial; S16 on C15 axial       0.039
4          H22-N1-C2-O3 173°; N1-C2-C4-C5 75°; C14-C15-S16-N17 87°; C15-S16-N17-H41 104°; C2 on C4 equatorial; C7 on C6 equatorial; C14 on C15 equatorial; S16 on C15 axial     0.078
5          H22-N1-C2-O3 177°; N1-C2-C4-C5 78°; C14-C15-S16-N17 -34°; C15-S16-N17-H41 -125°; C2 on C4 equatorial; C7 on C6 equatorial; C14 on C15 equatorial; S16 on C15 axial   0.087

NC(=O)[C@@H]1C[C@@H]2C[C@@H]3NCC[C@H]3[C@H]2S[C@@H]1F

conformer  shape                                                                                                                   energy above the lowest (eV)
1          H17-N1-C2-O3 7°; N1-C2-C4-C5 106°; C2 on C4 equatorial; C7 on C6 equatorial; C12 on C13 equatorial; F16 on C15 axial    0.000
2          H17-N1-C2-O3 167°; N1-C2-C4-C5 107°; C2 on C4 equatorial; C7 on C6 equatorial; C12 on C13 equatorial; F16 on C15 axial  0.022
3          H17-N1-C2-O3 -167°; N1-C2-C4-C5 6°; C2 on C4 equatorial; C7 on C6 equatorial; C12 on C13 equatorial; F16 on C15 axial   0.029
4          H17-N1-C2-O3 -6°; N1-C2-C4-C5 -167°; C2 on C4 equatorial; C7 on C6 equatorial; C12 on C13 equatorial; F16 on C15 axial  0.085